**Reaction enthalpies from bond strengths (calculated, gas phase, 298.15 K, bond dissociation enthalpies in kJ/mol, machine-learned potential, ±3 kJ/mol)**

O=C(O)C(C(=O)O)c1ccc(F)cc1 + chloromethane (CCl) → acetic acid (CC(=O)O) + O=C(O)C(Cl)c1ccc(F)cc1; broken C-C in O=C(O)C(C(=O)O)c1ccc(F)cc1 299.8, C-Cl in chloromethane (CCl) 349.7; formed C-C in acetic acid (CC(=O)O) 392.3, C-Cl in O=C(O)C(Cl)c1ccc(F)cc1 265.0; ΔH 649.5 - 657.3 = -7.8 kJ/mol

CCNc1cccc(C(=O)OC)c1 + chlorine (ClCl) → chloromethane (CCl) + COC(=O)c1cccc(NCCl)c1; broken C-C in CCNc1cccc(C(=O)OC)c1 340.4, Cl-Cl in chlorine (ClCl) 242.0; formed C-Cl in chloromethane (CCl) 349.7, C-Cl in COC(=O)c1cccc(NCCl)c1 327.9; ΔH 582.4 - 677.6 = -95.2 kJ/mol